## Electron affinities of radicals (calculated, gas phase, 298.15 K, ±2 kJ/mol)

radical: anion | electron affinity (kJ/mol)
CCOC(=O)[C](O)OC: CCOC(=O)[C-](O)OC | 97.2
CCOC(=O)C([O])OC: CCOC(=O)C([O-])OC | 265.4
[C]#CCC=CCC(N)=O: [C-]#CCC=CCC(N)=O | 348.6
C#CCC=C[CH]C(N)=O: C#CCC=C[CH-]C(N)=O | 174.0
C#CCC=CCC([NH])=O: C#CCC=CCC([NH-])=O | 286.4
COC(=O)[CH]C(C)SC: COC(=O)[CH-]C(C)SC | 177.7
[O]CCOC(=O)C(O)S: O=C(OCC[O-])C(O)S | 232.2
O=C(OCCO)[C](O)S: O=C(OCCO)[C-](O)S | 175.2
O=C(OCCO)C(O)[S]: O=C(OCCO)C(O)[S-] | 304.6
C=C(C)C(C)O[O]: C=C(C)C(C)O[O-] | 137.4
N#C[CH]NC(N)=O: N#C[CH-]NC(N)=O | 180.5
N#CC[N]C(N)=O: N#CC[N-]C(N)=O | 303.4
N#CCNC([NH])=O: N#CCNC([NH-])=O | 304.3
CSc1cc([O])n[nH]1: CSc1cc([O-])n[nH]1 | 207.9
CSC1=CC(O)=N[N]1: CSc1cc(O)n[n-]1 | 243.0
N#C[C](Cl)Cl: N#C[C-](Cl)Cl | 219.6